## Conformers, calculated (isolated molecules, atoms numbered as in the SMILES, hydrogens last, machine-learned potential, ±0.4 kJ/mol)

### O=CNNc1ccccc1

| conformer | shape | ΔE (kJ/mol) |
| --- | --- | --- |
| 1 | O1-C2-N3-N4 169°; C2-N3-N4-C5 -104°; N3-N4-C5-C6 26° | 0.00 |
| 2 | O1-C2-N3-N4 -8°; C2-N3-N4-C5 92°; N3-N4-C5-C6 -158° | 0.18 |
| 3 | O1-C2-N3-N4 -174°; C2-N3-N4-C5 65°; N3-N4-C5-C6 22° | 5.50 |

### COC[C@H]1[C@H](S)CN[C@@](OC)(C(C)C)[C@@]1(F)CCO

| conformer | shape | ΔE (kJ/mol) |
| --- | --- | --- |
| 1 | C1-O2-C3-C4 177°; O2-C3-C4-C5 -47°; C4-C5-S6-H27 -65°; N8-C9-O10-C11 63°; N8-C9-C12-C13 176°; C3 on C4 equatorial; S6 on C5 equatorial; O10 on C9 axial; C12 on C9 equatorial; F16 on C15 equatorial; C17 on C15 axial; hydrogen bond O19-H···N8 1.90 Å | 0.00 |
| 2 | C1-O2-C3-C4 171°; O2-C3-C4-C5 -47°; C4-C5-S6-H27 -65°; N8-C9-O10-C11 57°; N8-C9-C12-C13 -35°; C3 on C4 equatorial; S6 on C5 equatorial; O10 on C9 axial; C12 on C9 equatorial; F16 on C15 equatorial; C17 on C15 axial | 7.57 |
| 3 | C1-O2-C3-C4 -176°; O2-C3-C4-C5 177°; C4-C5-S6-H27 -174°; N8-C9-O10-C11 180°; N8-C9-C12-C13 54°; C3 on C4 equatorial; S6 on C5 equatorial; O10 on C9 axial; C12 on C9 equatorial; F16 on C15 equatorial; C17 on C15 axial; hydrogen bond O19-H···O2 2.05 Å | 12.67 |
| 4 | C1-O2-C3-C4 -178°; O2-C3-C4-C5 178°; C4-C5-S6-H27 -175°; N8-C9-O10-C11 -166°; N8-C9-C12-C13 -60°; C3 on C4 equatorial; S6 on C5 equatorial; O10 on C9 axial; C12 on C9 equatorial; F16 on C15 equatorial; C17 on C15 axial; hydrogen bond O19-H···N8 1.87 Å | 17.76 |
| 5 | C1-O2-C3-C4 175°; O2-C3-C4-C5 -49°; C4-C5-S6-H27 -70°; N8-C9-O10-C11 164°; N8-C9-C12-C13 26°; C3 on C4 equatorial; S6 on C5 equatorial; O10 on C9 axial; C12 on C9 equatorial; F16 on C15 equatorial; C17 on C15 axial | 28.81 |